## Binding of pairs of molecules (calculated, gas phase, best geometry found, against the relaxed molecules far apart, from a machine-learned potential, ±0.1 kcal/mol)

pair	interaction energy (kcal/mol)
C1CCOC1 with FF	-2.2
O=CCCCBr with CBr	-3.6
O=C(O)/C=C/Cl with C#C	-5.0
O=C(O)NCO with COC	-10.0